Conformers (computed, isolated molecules, atoms numbered as in the SMILES, hydrogens last, machine-learned potential, ±0.4 kJ/mol):

CC#C[C@H]1CC[C@H]1C(C)C:

{"conformer": "1", "shape": "C6-C7-C8-C9 -65°", "relative_energy_kj_per_mol": 0.0}
{"conformer": "2", "shape": "C6-C7-C8-C9 179°", "relative_energy_kj_per_mol": 7.5}
{"conformer": "3", "shape": "C6-C7-C8-C9 52°", "relative_energy_kj_per_mol": 11.9}
{"conformer": "4", "shape": "C6-C7-C8-C9 34°", "relative_energy_kj_per_mol": 13.9}

CC#C[C@H]1CC[C@@H]1C(C)C:

{"conformer": "1", "shape": "C6-C7-C8-C9 -170°", "relative_energy_kj_per_mol": 0.0}
{"conformer": "2", "shape": "C6-C7-C8-C9 -179°", "relative_energy_kj_per_mol": 6.3}
{"conformer": "3", "shape": "C6-C7-C8-C9 -56°", "relative_energy_kj_per_mol": 6.4}

CC#C[C@H]1CC[C@@H]1C=O:

{"conformer": "1", "shape": "C6-C7-C8-O9 2°", "relative_energy_kj_per_mol": 0.0}
{"conformer": "2", "shape": "C6-C7-C8-O9 3°", "relative_energy_kj_per_mol": 0.0}
{"conformer": "3", "shape": "C6-C7-C8-O9 126°", "relative_energy_kj_per_mol": 2.4}
{"conformer": "4", "shape": "C6-C7-C8-O9 -100°", "relative_energy_kj_per_mol": 3.5}
{"conformer": "5", "shape": "C6-C7-C8-O9 4°", "relative_energy_kj_per_mol": 4.6}

CC#C[C@H]1CC[C@@H]1CC(=O)O:

{"conformer": "1", "shape": "C6-C7-C8-C9 70°; C7-C8-C9-O10 3°; C8-C9-O11-H23 -180°", "relative_energy_kj_per_mol": 0.0}
{"conformer": "2", "shape": "C6-C7-C8-C9 71°; C7-C8-C9-O10 3°; C8-C9-O11-H23 -180°", "relative_energy_kj_per_mol": 0.0}
{"conformer": "3", "shape": "C6-C7-C8-C9 66°; C7-C8-C9-O10 -108°; C8-C9-O11-H23 -178°", "relative_energy_kj_per_mol": 2.5}
{"conformer": "4", "shape": "C6-C7-C8-C9 -54°; C7-C8-C9-O10 0°; C8-C9-O11-H23 180°", "relative_energy_kj_per_mol": 2.8}
{"conformer": "5", "shape": "C6-C7-C8-C9 -169°; C7-C8-C9-O10 111°; C8-C9-O11-H23 177°", "relative_energy_kj_per_mol": 3.3}

CC#C[C@H]1CC[C@H]1CF:

{"conformer": "1", "shape": "C6-C7-C8-F9 -71°", "relative_energy_kj_per_mol": 0.0}
{"conformer": "2", "shape": "C6-C7-C8-F9 179°", "relative_energy_kj_per_mol": 1.4}
{"conformer": "3", "shape": "C6-C7-C8-F9 179°", "relative_energy_kj_per_mol": 4.6}
{"conformer": "4", "shape": "C6-C7-C8-F9 37°", "relative_energy_kj_per_mol": 9.2}

CC#C[C@H]1CC[C@@H]1CF:

{"conformer": "1", "shape": "C6-C7-C8-F9 71°", "relative_energy_kj_per_mol": 0.0}
{"conformer": "2", "shape": "C6-C7-C8-F9 -50°", "relative_energy_kj_per_mol": 4.3}